Proton affinities, calculated (gas phase, 298.15 K, ±2 kJ/mol):

C=C(C)CC(=O)N=CC=O:

ion formed: atom; proton affinity (kJ/mol)
- C=C(C)CC(=[OH+])N=CC=O: O; 859.3
- C=C(C)CC(=O)[NH+]=CC=O: N; 859.1

C=C(C)CC(=O)N=Cc1ccc(C)cc1:

- C=C(C)CC(=O)[NH+]=Cc1ccc(C)cc1: N; 956.9
- C=C(C)CC(=[OH+])N=Cc1ccc(C)cc1: O; 909.6

C=CC=NC(=O)CBr:

- C=CC=[NH+]C(=O)CBr: N; 896.8
- C=CC=NC(=[OH+])CBr: O; 851.4

C=CC=NC(=O)CC(C)C:

- C=CC=[NH+]C(=O)CC(C)C: N; 917.5
- C=CC=NC(=[OH+])CC(C)C: O; 879.2

C=CCC(=O)N=C:

- C=CCC(=O)[NH+]=C: N; 876.4
- C=CCC(=[OH+])N=C: O; 844.9

C=CCC(=O)N=CB(O)O:

- C=CCC(=O)[NH+]=CB(O)O: N; 901.1
- C=CCC(=[OH+])N=CB(O)O: O; 877.4

C=CCC(=O)N=CBr:

- C=CCC(=O)[NH+]=CBr: N; 857.6
- C=CCC(=[OH+])N=CBr: O; 839.8

C=CCC(=O)N=Cc1ccncc1:

- C=CCC(=O)N=Cc1cc[nH+]cc1: N; 922.9
- C=CCC(=O)[NH+]=Cc1ccncc1: N; 901.8
- C=CCC(=[OH+])N=Cc1ccncc1: O; 861.4